## Electron affinities of radicals, calculated (isolated molecules, 298.15 K, ±0.5 kcal/mol)

radical	anion	electron affinity (kcal/mol)
CN(C)CC[C](Cl)C(=O)O	CN(C)CC[C-](Cl)C(=O)O	44.2
CN(C)CCC(Cl)C([O])=O	CN(C)CCC(Cl)C(=O)[O-]	81.6